**Computed tautomeric equilibria (isolated molecules, 298.15 K, ±0.5 kcal/mol)**

| tautomer A | tautomer B | ΔH (A to B) (kcal/mol) | ΔG (A to B) (kcal/mol) |
| --- | --- | --- | --- |
| N#CC=C1NC=CC=C1c1ccccc1 | N#CCc1ncccc1-c1ccccc1 | -10.8 | -10.6 |
| N#CC1=CC=CNC1=Cc1ccccc1 | N#Cc1cccnc1Cc1ccccc1 | -17.0 | -16.8 |
| N#Cc1ccc[nH]c1=O | N#Cc1cccnc1O | -0.8 | -0.6 |
| N=C(O)c1cccnc1 | NC(=O)c1cccnc1 | -11.6 | -11.9 |
| N=C(O)c1cccnc1Br | NC(=O)c1cccnc1Br | -11.9 | -12.2 |
| N=C(O)c1cccnc1C1CO1 | NC(=O)c1cccnc1C1CO1 | -12.7 | -12.9 |